Computed geometry and vibrations (gas phase, Å, at the energy minimum):

**Cc1nc(-c2ccccc2)c[nH]1, C10H10N2**

22
C10H10N2
C -0.6274 3.1071 0.4080
H 0.9686 -3.8474 2.2894
C -0.3703 0.8330 -0.3725
C -0.9714 1.2029 -1.5789
H -1.5535 4.4836 -0.9581
C 0.9598 -2.1834 0.9451
C 1.6130 -3.0240 1.9827
H -1.1101 0.4673 -2.3601
H 1.8187 -2.4027 2.8482
H 2.5522 -3.4425 1.6219
H 0.2627 1.5123 1.5505
C 0.0805 -0.5401 -0.1367
C 0.0058 -1.6259 -0.9690
C -1.3943 2.5080 -1.7888
H 0.6750 -3.6094 -0.5906
C -0.2027 1.8010 0.6196
H -1.8579 2.7768 -2.7276
N 0.5699 -2.6658 -0.2669
C -1.2243 3.4672 -0.7948
N 0.6797 -0.9078 1.0549
H -0.3825 -1.7556 -1.9619
H -0.4912 3.8455 1.1857

Frequencies (harmonic, cm-1): 21, 52, 96, 129, 223, 305, 311, 348, 407, 473, 500, 521, 626, 655, 664, 701, 708, 724, 745, 790, 857, 932, 955, 976, 989, 1005, 1016, 1037, 1051, 1068, 1097, 1106, 1121, 1171, 1197, 1250, 1314, 1333, 1356, 1378, 1420, 1451, 1484, 1495, 1513, 1523, 1595, 1606, 1633, 1660, 3046, 3108, 3162, 3174, 3183, 3193, 3204, 3214, 3280, 3673
Zero-point energy: 112.7 kcal/mol
Entropy at 298.15 K (vibrations below 60 cm^-1 counted as 60): 417.7 J/(mol K)
Rotational constants (GHz): 2.956, 0.518, 0.442

**C=CCc1cccc(C(F)F)c1, C10H10F2**

22
C10H10F2
C -1.3721 1.8241 0.1973
H 2.0752 0.1132 -1.0645
C 1.1719 -1.5545 0.9919
C 0.2741 -0.3794 0.7296
H 1.2760 0.9191 2.1086
C -0.3405 1.9277 1.1221
C 2.3768 -1.6270 0.0921
C -0.7593 -0.4750 -0.1995
H 3.0269 -2.4786 0.2605
H 0.6024 -2.4811 0.8861
H -0.9335 -1.4113 -0.7125
H 1.5141 -1.5297 2.0295
H -0.1784 2.8599 1.6441
H -2.0189 2.6660 -0.0008
F -3.7106 1.3182 -1.1748
C -1.5820 0.6161 -0.4603
F -3.1538 -0.7678 -1.5340
H -2.3462 0.7613 -2.4945
C 0.4753 0.8336 1.3853
C -2.6702 0.5013 -1.4868
C 2.6917 -0.7516 -0.8604
H 3.5810 -0.8845 -1.4589

Frequencies (harmonic, cm-1): 19, 30, 95, 121, 155, 180, 258, 317, 348, 427, 444, 479, 517, 556, 562, 630, 681, 722, 803, 821, 896, 931, 938, 939, 948, 978, 1000, 1018, 1024, 1081, 1098, 1114, 1132, 1187, 1202, 1207, 1282, 1322, 1326, 1347, 1369, 1393, 1407, 1452, 1481, 1486, 1529, 1642, 1663, 1692, 3029, 3065, 3085, 3145, 3156, 3176, 3190, 3197, 3213, 3241
Zero-point energy: 109.7 kcal/mol
Entropy at 298.15 K (vibrations below 60 cm^-1 counted as 60): 435.2 J/(mol K)
Rotational constants (GHz): 1.670, 0.548, 0.463

**C#CCC(=O)O[C@H](C)Cc1ccc(C#N)cc1, C14H13NO2**

30
C14H13NO2
H 2.0767 1.6611 -2.1242
H -1.4270 -0.3700 -1.1378
O 2.0703 0.8937 0.2660
H 1.2262 -3.6203 0.0853
C -1.9553 1.5566 -0.3737
C -1.4635 0.2641 -0.2628
C -0.0159 -0.1398 -3.7456
C -2.5009 3.7160 0.6458
C -0.9931 -0.2201 0.9575
H 2.8937 0.1382 -2.4508
C -1.9878 2.3807 0.7517
O 1.3337 -1.0808 -0.5478
C 0.8726 0.1685 -2.9935
C 1.7832 0.1770 -0.6552
H 2.7716 -2.9490 0.6231
H 1.5531 -3.4215 1.8128
C -1.5266 1.9062 1.9810
H -0.7955 -0.4125 -4.4126
C 1.7038 -2.9824 0.8276
C -1.0320 0.6145 2.0745
H -0.5591 -2.0143 2.0389
H -2.3104 1.9302 -1.3232
H 1.6118 -0.9271 1.4866
H -0.6670 0.2524 3.0267
N -2.9182 4.7930 0.5588
H -0.8643 -2.2580 0.3195
C 1.9561 0.5807 -2.1074
C -0.3922 -1.5939 1.0456
H -1.5556 2.5498 2.8479
C 1.1115 -1.5931 0.7857

Frequencies (harmonic, cm-1): 25, 27, 46, 54, 67, 80, 120, 147, 154, 208, 235, 247, 277, 313, 339, 372, 409, 419, 422, 462, 484, 518, 549, 571, 590, 647, 656, 662, 707, 718, 755, 830, 846, 854, 862, 914, 920, 952, 975, 982, 990, 1001, 1041, 1066, 1127, 1143, 1161, 1199, 1217, 1220, 1233, 1240, 1302, 1320, 1325, 1331, 1349, 1388, 1401, 1422, 1445, 1461, 1482, 1497, 1506, 1549, 1613, 1661, 1798, 2184, 2280, 3044, 3048, 3055, 3090, 3105, 3126, 3131, 3137, 3179, 3193, 3208, 3210, 3462
Zero-point energy: 147.7 kcal/mol
Entropy at 298.15 K (vibrations below 60 cm^-1 counted as 60): 547.1 J/(mol K)
Rotational constants (GHz): 0.675, 0.340, 0.274

**C#CCc1cccc(CCC=C)c1, C13H14**

27
C13H14
C 0.5581 -0.3810 -0.4889
H 1.3471 -2.2638 1.2201
H 0.3850 -1.3859 -0.8576
C 1.1525 1.0990 1.2975
H -2.6747 -0.5501 1.8275
C 0.9935 2.1827 0.4462
H -1.1537 -3.1297 1.1957
C -0.0738 1.5861 -3.6542
H -0.0320 -2.3816 3.3244
H -3.2139 -1.9424 0.7379
C 1.0609 -1.3686 1.7761
C -0.2432 -1.6463 2.5442
H 1.4533 1.2578 2.3255
H 1.8569 -1.1704 2.4952
C -1.3320 -2.1639 1.6594
C 0.9354 -0.2015 0.8374
H 1.1705 3.1852 0.8103
H 0.6411 -0.3215 -3.2148
H 0.4951 2.8312 -1.5449
C 0.3941 0.7011 -1.3547
C -0.0349 0.4174 -2.7805
C -2.4665 -1.5195 1.3937
H -0.1299 3.4003 -5.0115
C -0.1040 2.5519 -4.3742
H -1.0250 -0.0433 -2.7678
C 0.6136 1.9877 -0.8798
H -0.5737 -0.7307 3.0381

Frequencies (harmonic, cm-1): 12, 24, 52, 77, 122, 140, 196, 232, 270, 314, 346, 376, 422, 435, 445, 514, 583, 630, 641, 653, 656, 714, 747, 793, 850, 873, 887, 916, 935, 950, 966, 968, 996, 1003, 1019, 1020, 1038, 1094, 1125, 1174, 1192, 1223, 1242, 1247, 1258, 1307, 1322, 1342, 1347, 1358, 1374, 1458, 1472, 1478, 1489, 1497, 1528, 1639, 1658, 1696, 2178, 3029, 3038, 3039, 3073, 3078, 3089, 3133, 3145, 3155, 3168, 3189, 3204, 3234, 3463
Zero-point energy: 142.3 kcal/mol
Entropy at 298.15 K (vibrations below 60 cm^-1 counted as 60): 474.1 J/(mol K)
Rotational constants (GHz): 1.431, 0.443, 0.380

**O=C1OC[C@H](c2cccs2)[C@H]1C1CCC1, C12H14O2S**

29
C12H14O2S
C 0.5849 0.4370 1.6108
H -3.1013 -0.8042 -2.2429
H 0.7055 -1.8014 4.3331
H -0.9960 -0.6004 -3.6048
C 2.3230 1.5474 0.1205
C 0.7191 0.1794 -0.9424
H 2.5126 2.5224 0.5597
C -0.3834 -0.0037 3.6830
H -1.1288 0.9601 -1.6843
H -1.0487 0.1454 4.5189
H -1.1458 -1.6056 -0.0182
H -0.2238 -1.8151 -2.5732
C 0.5168 -1.0254 3.6112
O 2.5207 1.6531 -1.2957
C 0.8808 1.0686 0.2929
C -0.3419 0.8341 2.5341
C -2.2642 -1.4057 -1.8914
C -0.6921 -0.0122 -1.4417
C -0.9508 -1.0028 -2.5975
H 3.0323 0.8230 0.5250
C -1.6781 -0.8368 -0.5804
H 1.1666 -0.8020 -0.7395
H -2.5499 -2.4545 -1.9057
H -2.3394 -0.3006 0.0966
O 1.6028 0.7818 -3.1420
C 1.6248 0.8672 -1.9499
S 1.4162 -0.9737 2.1537
H 0.2148 1.9290 0.1827
H -0.9769 1.6954 2.3874

Frequencies (harmonic, cm-1): 28, 46, 53, 84, 116, 136, 152, 214, 258, 280, 294, 350, 382, 497, 512, 565, 599, 607, 637, 673, 710, 711, 741, 776, 788, 816, 843, 872, 902, 915, 916, 936, 942, 964, 997, 1044, 1061, 1073, 1088, 1099, 1102, 1129, 1156, 1198, 1205, 1212, 1224, 1234, 1252, 1259, 1260, 1272, 1280, 1288, 1300, 1330, 1349, 1388, 1408, 1422, 1481, 1489, 1491, 1517, 1528, 1584, 1846, 3003, 3038, 3043, 3053, 3054, 3064, 3068, 3114, 3128, 3138, 3143, 3207, 3226, 3256
Zero-point energy: 149.3 kcal/mol
Entropy at 298.15 K (vibrations below 60 cm^-1 counted as 60): 487.1 J/(mol K)
Rotational constants (GHz): 0.770, 0.432, 0.316